Electron affinities of radicals (calculated, gas phase, 298.15 K, machine-learned potential, ±0.6 kcal/mol)

radical	anion	electron affinity (kcal/mol)
[O]C(=O)c1ccc2nc(C(F)(F)F)[nH]c2c1	O=C([O-])c1ccc2nc(C(F)(F)F)[nH]c2c1	89.4
O=C(O)c1ccc2c(c1)[N]C(C(F)(F)F)=N2	O=C(O)c1ccc2nc(C(F)(F)F)[n-]c2c1	95.3